Conformers (computed, gas phase, atoms numbered as in the SMILES, hydrogens last, ±0.1 kcal/mol)

C#CC[C@@H](C=C)C[C@H](F)C=C

conformer,shape,ΔE (kcal/mol)
1,C2-C3-C4-C5 -63°; C3-C4-C5-C6 -123°; C3-C4-C7-C8 171°; C4-C7-C8-F9 -59°; C7-C8-C10-C11 -13°,0.00
2,C2-C3-C4-C5 -180°; C3-C4-C5-C6 -117°; C3-C4-C7-C8 -46°; C4-C7-C8-F9 -58°; C7-C8-C10-C11 118°,0.70
3,C2-C3-C4-C5 -68°; C3-C4-C5-C6 110°; C3-C4-C7-C8 165°; C4-C7-C8-F9 -61°; C7-C8-C10-C11 -117°,0.84
4,C2-C3-C4-C5 -73°; C3-C4-C5-C6 123°; C3-C4-C7-C8 56°; C4-C7-C8-F9 179°; C7-C8-C10-C11 -123°,0.91
5,C2-C3-C4-C5 -64°; C3-C4-C5-C6 -118°; C3-C4-C7-C8 69°; C4-C7-C8-F9 -68°; C7-C8-C10-C11 116°,1.03

COC(=O)C/N=C/[N+](=O)[O-]

conformer,shape,ΔE (kcal/mol)
1,C1-O2-C3-O4 -1°; O2-C3-C5-N6 155°; C3-C5-N6-C7 67°; N6-C7-N8-O9 5°,0.00
2,C1-O2-C3-O4 2°; O2-C3-C5-N6 40°; C3-C5-N6-C7 -115°; N6-C7-N8-O9 1°,0.72
3,C1-O2-C3-O4 2°; O2-C3-C5-N6 45°; C3-C5-N6-C7 -111°; N6-C7-N8-O9 2°,0.74

COC(=O)C/N=C\[N+](=O)[O-]

conformer,shape,ΔE (kcal/mol)
1,C1-O2-C3-O4 -1°; O2-C3-C5-N6 172°; C3-C5-N6-C7 60°; N6-C7-N8-O9 24°,0.00
2,C1-O2-C3-O4 -4°; O2-C3-C5-N6 -4°; C3-C5-N6-C7 -58°; N6-C7-N8-O9 -25°,1.35
3,C1-O2-C3-O4 -1°; O2-C3-C5-N6 170°; C3-C5-N6-C7 164°; N6-C7-N8-O9 18°,2.38
4,C1-O2-C3-O4 2°; O2-C3-C5-N6 43°; C3-C5-N6-C7 -153°; N6-C7-N8-O9 -30°,2.79
5,C1-O2-C3-O4 2°; O2-C3-C5-N6 68°; C3-C5-N6-C7 171°; N6-C7-N8-O9 15°,2.90

c1cc2c(nn1)CC[C@@H]1CCCC[C@H]21

conformer,shape,ΔE (kcal/mol)
1,C8 on C9 axial; C3 on C14 equatorial,0.00
2,C8 on C9 equatorial; C3 on C14 axial,0.50
3,differs in other angles,4.51
4,differs in other angles,5.30
5,differs in other angles,6.72

Cc1cccc(S(C)(=O)=O)n1

conformer,shape,ΔE (kcal/mol)
1,C5-C6-S7-C8 -134°,0.00
2,C5-C6-S7-C8 -132°,0.21
3,C5-C6-S7-C8 -180°,1.15

N#CC(=N)CC(=O)O

conformer,shape,ΔE (kcal/mol)
1,C2-C3-C5-C6 -67°; C3-C5-C6-O7 -4°; C5-C6-O8-H12 179°,0.00
2,C2-C3-C5-C6 61°; C3-C5-C6-O7 -156°; C5-C6-O8-H12 179°,0.84
3,C2-C3-C5-C6 179°; C3-C5-C6-O7 -180°; C5-C6-O8-H12 0°; hydrogen bond O8-H···N4 1.78 Å,1.09
4,C2-C3-C5-C6 69°; C3-C5-C6-O7 9°; C5-C6-O8-H12 -179°,2.30
5,C2-C3-C5-C6 61°; C3-C5-C6-O7 -149°; C5-C6-O8-H12 180°,2.81